**Vibrations, calculated (isolated molecules, harmonic)**

**N#C[C@H](Cl)S(=O)(=O)c1nc(C(=O)Nc2ccnnc2)ns1, C9H5ClN6O3S2**

Frequencies (harmonic, cm-1): 18, 22, 35, 45, 47, 69, 74, 120, 127, 166, 171, 185, 197, 232, 243, 256, 293, 336, 345, 384, 404, 420, 471, 484, 522, 538, 580, 606, 610, 627, 653, 677, 700, 735, 759, 801, 831, 834, 870, 877, 894, 925, 974, 1001, 1003, 1011, 1066, 1107, 1117, 1182, 1183, 1202, 1211, 1273, 1298, 1330, 1351, 1379, 1424, 1433, 1484, 1491, 1568, 1620, 1632, 1777, 2295, 3111, 3161, 3197, 3260, 3584
Zero-point energy: 4.210 eV
Entropy at 298.15 K (vibrations below 60 cm^-1 counted as 60): 605.3 J/(mol K)
Rotational constants (GHz): 0.678, 0.097, 0.092

**N#C[C@H](Cl)c1nnn(B(O)O)n1, C3H3BClN5O2**

Frequencies (harmonic, cm-1): 25, 62, 97, 114, 133, 158, 190, 300, 330, 382, 440, 490, 511, 543, 611, 643, 644, 728, 744, 781, 832, 994, 1009, 1038, 1045, 1102, 1195, 1227, 1255, 1262, 1310, 1419, 1426, 1553, 1573, 2304, 3124, 3844, 3851
Zero-point energy: 2.436 eV
Entropy at 298.15 K (vibrations below 60 cm^-1 counted as 60): 441.2 J/(mol K)
Rotational constants (GHz): 1.833, 0.409, 0.383

**N#CC(F)(F)[C@]1(C#N)CC[C@@H](CCO)C1, C10H12F2N2O**

Frequencies (harmonic, cm-1): 30, 40, 66, 98, 114, 120, 163, 173, 192, 220, 251, 272, 303, 317, 333, 405, 440, 455, 484, 485, 510, 544, 576, 615, 664, 734, 833, 838, 867, 894, 947, 968, 992, 1009, 1039, 1082, 1097, 1100, 1132, 1141, 1153, 1170, 1202, 1221, 1239, 1256, 1281, 1300, 1305, 1321, 1343, 1363, 1368, 1382, 1419, 1460, 1479, 1491, 1496, 1510, 1529, 2291, 2303, 3006, 3015, 3028, 3038, 3052, 3060, 3078, 3088, 3110, 3136, 3141, 3858
Zero-point energy: 5.768 eV
Entropy at 298.15 K (vibrations below 60 cm^-1 counted as 60): 510.9 J/(mol K)
Rotational constants (GHz): 0.847, 0.432, 0.383

**N#CC(F)(F)C1COC1, C5H5F2NO**

Frequencies (harmonic, cm-1): 62, 68, 130, 190, 234, 266, 400, 464, 490, 567, 622, 733, 834, 891, 948, 1022, 1042, 1058, 1086, 1143, 1172, 1180, 1185, 1254, 1260, 1322, 1373, 1412, 1518, 1540, 2302, 3058, 3068, 3114, 3120, 3134
Zero-point energy: 2.682 eV
Entropy at 298.15 K (vibrations below 60 cm^-1 counted as 60): 382.1 J/(mol K)
Rotational constants (GHz): 2.803, 1.302, 1.095

**N#CC(F)(F)[C@H]1N[C@](N)(CO)[C@H](Cl)C[C@@H]1NN, C8H14ClF2N5O**

Frequencies (harmonic, cm-1): 34, 60, 73, 76, 111, 123, 146, 170, 195, 221, 224, 261, 282, 295, 301, 314, 327, 345, 346, 364, 382, 405, 459, 491, 498, 528, 556, 589, 641, 664, 677, 729, 735, 774, 785, 833, 906, 922, 933, 959, 997, 1020, 1053, 1077, 1088, 1125, 1138, 1146, 1161, 1170, 1194, 1207, 1223, 1249, 1259, 1289, 1315, 1318, 1328, 1339, 1347, 1373, 1399, 1403, 1414, 1421, 1480, 1506, 1510, 1523, 1637, 1679, 2304, 3029, 3047, 3081, 3086, 3106, 3115, 3138, 3481, 3484, 3518, 3553, 3575, 3588, 3841
Zero-point energy: 6.699 eV
Entropy at 298.15 K (vibrations below 60 cm^-1 counted as 60): 551.6 J/(mol K)
Rotational constants (GHz): 0.608, 0.337, 0.282